Conformers of COC(=O)CS(=O)(=O)NCO (calculated, gas phase, atoms numbered as in the SMILES, hydrogens last, machine-learned potential, ±0.1 kcal/mol)

conformer  shape                                                                                                                         ΔE (kcal/mol)
1          C1-O2-C3-O4 4°; O2-C3-C5-S6 102°; C3-C5-S6-O7 -161°; C5-S6-N9-C10 -71°; S6-N9-C10-O11 92°; hydrogen bond O11-H···O4 1.85 Å    0.00
2          C1-O2-C3-O4 2°; O2-C3-C5-S6 114°; C3-C5-S6-O7 -174°; C5-S6-N9-C10 -104°; S6-N9-C10-O11 -72°; hydrogen bond O11-H···O8 2.30 Å  1.84
3          C1-O2-C3-O4 0°; O2-C3-C5-S6 -141°; C3-C5-S6-O7 -177°; C5-S6-N9-C10 -79°; S6-N9-C10-O11 70°; hydrogen bond N9-H···O4 2.21 Å    2.42
4          C1-O2-C3-O4 -2°; O2-C3-C5-S6 -120°; C3-C5-S6-O7 50°; C5-S6-N9-C10 -78°; S6-N9-C10-O11 -85°; hydrogen bond O11-H···O8 2.28 Å   2.80
5          C1-O2-C3-O4 -2°; O2-C3-C5-S6 -115°; C3-C5-S6-O7 154°; C5-S6-N9-C10 -99°; S6-N9-C10-O11 98°; hydrogen bond O11-H···O4 2.02 Å   3.18